Computed vibrations of N[C@H](C=O)[C@H]1[C@@H]2N(CS(N)(=O)=O)CC[C@]12C(=O)Oc1ccnnc1, C13H17N5O5S (gas phase, harmonic)

Frequencies (harmonic, cm-1): 16, 26, 34, 44, 62, 72, 83, 92, 111, 138, 155, 167, 175, 195, 207, 227, 256, 274, 294, 307, 326, 350, 354, 367, 389, 395, 431, 433, 467, 488, 490, 504, 524, 547, 595, 633, 664, 667, 683, 696, 740, 754, 770, 808, 825, 828, 848, 849, 888, 898, 908, 934, 943, 954, 986, 990, 995, 1004, 1016, 1024, 1048, 1067, 1101, 1104, 1117, 1121, 1132, 1161, 1165, 1175, 1180, 1195, 1211, 1235, 1240, 1253, 1266, 1290, 1312, 1313, 1330, 1340, 1362, 1381, 1385, 1389, 1394, 1407, 1419, 1446, 1456, 1482, 1502, 1545, 1600, 1603, 1633, 1657, 1779, 1790, 2988, 3050, 3054, 3059, 3074, 3097, 3125, 3127, 3147, 3176, 3197, 3214, 3219, 3451, 3520, 3617, 3624
Zero-point energy: 832.8 kJ/mol
Entropy at 298.15 K (vibrations below 60 cm^-1 counted as 60): 657.1 J/(mol K)
Rotational constants (GHz): 0.516, 0.108, 0.098